## Bond strengths of OB(O)c1ccn[nH]1 (computed, isolated molecules, 298.15 K, machine-learned potential, ±0.5 kcal/mol)

{"bond": "B-O", "radicals_formed": "[OH] + O[B]c1ccn[nH]1", "bond_dissociation_enthalpy_kcal_per_mol": 149.4}
{"bond": "C-B", "radicals_formed": "O[B]O + [c]1ccn[nH]1", "bond_dissociation_enthalpy_kcal_per_mol": 128.5}
{"bond": "C-H", "radicals_formed": "OB(O)c1[c]cn[nH]1 + [H]", "bond_dissociation_enthalpy_kcal_per_mol": 119.5}
{"bond": "C-H", "radicals_formed": "OB(O)c1c[c]n[nH]1 + [H]", "bond_dissociation_enthalpy_kcal_per_mol": 117.8}
{"bond": "O-H", "radicals_formed": "[O]B(O)c1ccn[nH]1 + [H]", "bond_dissociation_enthalpy_kcal_per_mol": 117.0}
{"bond": "N-H", "radicals_formed": "OB(O)C1=CC=N[N]1 + [H]", "bond_dissociation_enthalpy_kcal_per_mol": 108.9}